Electron affinities of radicals (calculated, gas phase, 298.15 K, ±1.8 kJ/mol)

radical	anion	electron affinity (kJ/mol)
[CH2]C(=O)CN=NC	[CH2-]C(=O)CN=NC	194.1
CN=N[CH]C(C)=O	CN=N[CH-]C(C)=O	229.8
CN=N[CH]C(=O)O	CN=N[CH-]C(=O)O	249.7
CN=NCC([O])=O	CN=NCC(=O)[O-]	352.8